Computed heats of reaction (isolated molecules, 298.15 K, machine-learned potential, ±0.5 kcal/mol)

| reaction | type | ΔH (kcal/mol) |
| --- | --- | --- |
| C=NCCC(C)=O + hydrogen cyanide, C#N ⇌ C=NCCC(C)(O)C#N | addition of hydrogen cyanide to the carbonyl group | -13.7 |
| C=NCCC(C)=O + chlorine, ClCl ⇌ C=NCC(Cl)C(C)=O + hydrogen chloride, Cl | chlorination of a saturated carbon | -27.4 |
| C=NCCC(C)=O + hydrogen, [H][H] ⇌ CNCCC(C)=O | hydrogenation of the C=N bond | -23.8 |
| C=NCCC(C)=O + water, O ⇌ C=NCCC(C)(O)O | hydration of the carbonyl group | -7.8 |
| C=NCCC(C)=O + chlorine, ClCl ⇌ C=NC(Cl)CC(C)=O + hydrogen chloride, Cl | chlorination of a saturated carbon | -30.0 |
| C=NCCC(C)=O + methane, C ⇌ C=NCCC=O + ethane, CC | exchange of groups with methane | 10.3 |
| C=NCCC(C)=O + hydrogen, [H][H] ⇌ C=NCCC(C)O | hydrogenation of the C=O bond | -15.3 |
| C=NCCC(C)=O + hydroxylamine, NO ⇌ C=NCCC(C)=NO + water, O | oxime formation | -10.3 |
| C=NCCF + methane, C ⇌ C=NC + CCF | exchange of groups with methane | 3.4 |
| C=NCCF + chlorine, ClCl ⇌ C=NCC(F)Cl + hydrogen chloride, Cl | chlorination of a saturated carbon | -30.6 |
| C=NCCF + methane, C ⇌ C=NCC + fluoromethane, CF | exchange of groups with methane | 5.6 |
| C=NCCF + hydrogen, [H][H] ⇌ CNCCF | hydrogenation of the C=N bond | -24.0 |
| C=NCCF + chlorine, ClCl ⇌ C=NC(Cl)CF + hydrogen chloride, Cl | chlorination of a saturated carbon | -30.4 |